A molecule relaxed and distorted, calculated positions (Å). Atoms in the order of the SMILES, hydrogens last

## N#CC/C=C/C(=O)Cc1ccc(Cl)cc1

7.321 eV higher:
25
positions
N -0.985 -1.331 -3.816
C -1.838 -1.092 -2.831
C -3.014 -1.238 -1.931
C -2.665 -0.330 -0.908
C -1.498 0.510 -0.847
C -1.241 1.308 0.402
O -2.139 1.561 1.317
C 0.209 1.806 0.505
C 1.092 0.843 0.839
C 1.059 0.311 1.962
C 1.939 -0.956 2.360
C 2.939 -1.126 1.312
Cl 4.245 -2.386 1.845
C 2.871 -0.458 0.162
C 2.028 0.501 -0.151
H -3.150 -2.087 -1.627
H -3.932 -0.786 -2.510
H -3.422 -0.076 -0.042
H -0.677 0.317 -1.448
H 0.319 2.368 -0.403
H 0.158 2.813 1.386
H 0.353 0.444 2.681
H 2.001 -1.223 3.317
H 3.631 -0.798 -0.647
H 2.006 0.923 -1.037

Relaxed:
25
positions
N -1.020 -1.308 -3.762
C -1.897 -1.237 -3.013
C -2.985 -1.117 -2.043
C -2.658 -0.202 -0.900
C -1.501 0.439 -0.735
C -1.286 1.326 0.440
O -2.146 1.512 1.278
C 0.089 1.954 0.551
C 1.108 0.881 0.847
C 1.087 0.233 2.084
C 1.990 -0.781 2.372
C 2.919 -1.155 1.407
Cl 4.046 -2.420 1.759
C 2.956 -0.530 0.171
C 2.047 0.486 -0.102
H -3.226 -2.111 -1.665
H -3.876 -0.760 -2.563
H -3.436 -0.064 -0.158
H -0.691 0.325 -1.445
H 0.336 2.450 -0.389
H 0.054 2.696 1.346
H 0.356 0.525 2.826
H 1.977 -1.281 3.328
H 3.685 -0.834 -0.566
H 2.075 0.975 -1.067